# Calculated bond dissociation enthalpies (isolated molecules, 298.15 K, from a machine-learned potential, ±0.5 kcal/mol)

## CC(CCC=O)S(C)(=O)=O

| bond | radicals formed | bond dissociation enthalpy (kcal/mol) |
| --- | --- | --- |
| C-C | [CH3] + CS(=O)(=O)[CH]CCC=O | 90.0 |
| C-C | C[CH]S(C)(=O)=O + [CH2]CC=O | 90.3 |
| C-C | [CH2]C(C)S(C)(=O)=O + [CH2]C=O | 82.7 |
| C-C | [CH2]CC(C)S(C)(=O)=O + [CH]=O | 84.9 |
| C-S | C[CH]CCC=O + C[S](=O)=O | 72.1 |
| C-S | CC(CCC=O)[S](=O)=O + [CH3] | 70.5 |
| C-H | [CH2]C(CCC=O)S(C)(=O)=O + [H] | 101.1 |
| C-H | C[C](CCC=O)S(C)(=O)=O + [H] | 97.1 |
| C-H | CC([CH]CC=O)S(C)(=O)=O + [H] | 97.3 |
| C-H | CC(C[CH]C=O)S(C)(=O)=O + [H] | 90.5 |
| C-H | CC(CC[C]=O)S(C)(=O)=O + [H] | 89.9 |
| C-H | [CH2]S(=O)(=O)C(C)CCC=O + [H] | 104.1 |

## CC(C)(CC(N)=O)CC(=O)Nc1cscn1

| bond | radicals formed | bond dissociation enthalpy (kcal/mol) |
| --- | --- | --- |
| C-C | [CH3] + C[C](CC(N)=O)CC(=O)Nc1cscn1 | 87.3 |
| C-C | C[C](C)CC(=O)Nc1cscn1 + [CH2]C(N)=O | 87.6 |
| C-C | [CH2]C(C)(C)CC(=O)Nc1cscn1 + N[C]=O | 92.5 |
| C-N | CC(C)(C[C]=O)CC(=O)Nc1cscn1 + [NH2] | 101.9 |
| C-C | C[C](C)CC(N)=O + [CH2]C(=O)Nc1cscn1 | 87.3 |
| C-C | [CH2]C(C)(C)CC(N)=O + O=[C]Nc1cscn1 | 94.9 |
| C-N | CC(C)(C[C]=O)CC(N)=O + [NH]c1cscn1 | 87.9 |
| C-N | CC(C)(CC([NH])=O)CC(N)=O + [c]1cscn1 | 118.1 |
| C-H | [CH2]C(C)(CC(N)=O)CC(=O)Nc1cscn1 + [H] | 102.6 |
| C-H | CC(C)([CH]C(N)=O)CC(=O)Nc1cscn1 + [H] | 96.4 |
| N-H | CC(C)(CC([NH])=O)CC(=O)Nc1cscn1 + [H] | 113.8 |
| C-H | CC(C)([CH]C(=O)Nc1cscn1)CC(N)=O + [H] | 96.3 |
| N-H | CC(C)(CC(N)=O)CC(=O)[N]c1cscn1 + [H] | 100.4 |
| C-H | CC(C)(CC(N)=O)CC(=O)Nc1[c]scn1 + [H] | 119.3 |
| C-H | CC(C)(CC(N)=O)CC(=O)Nc1cs[c]n1 + [H] | 112.0 |

## CC1C(Cl)N1C#N

| bond | radicals formed | bond dissociation enthalpy (kcal/mol) |
| --- | --- | --- |
| C-C | [CH3] + N#CN1[CH]C1Cl | 99.7 |
| C-Cl | CC1[CH]N1C#N + [Cl] | 88.8 |
| C-N | CC1[N]C1Cl + [C]#N | 106.7 |
| C-H | [CH2]C1C(Cl)N1C#N + [H] | 99.8 |
| C-H | C[C]1C(Cl)N1C#N + [H] | 103.7 |
| C-H | CC1[C](Cl)N1C#N + [H] | 103.7 |

## CC(C)c1cccc(C#N)c1

| bond | radicals formed | bond dissociation enthalpy (kcal/mol) |
| --- | --- | --- |
| C-C | [CH3] + C[CH]c1cccc(C#N)c1 | 76.8 |
| C-C | C[CH]C + N#Cc1c[c]ccc1 | 101.8 |
| C-C | CC(C)c1c[c]ccc1 + [C]#N | 133.9 |
| C-H | [CH2]C(C)c1cccc(C#N)c1 + [H] | 101.7 |
| C-H | C[C](C)c1cccc(C#N)c1 + [H] | 86.9 |
| C-H | CC(C)c1[c]ccc(C#N)c1 + [H] | 112.4 |
| C-H | CC(C)c1c[c]cc(C#N)c1 + [H] | 113.1 |
| C-H | CC(C)c1cc[c]c(C#N)c1 + [H] | 114.8 |
| C-H | CC(C)c1[c]c(C#N)ccc1 + [H] | 113.8 |

## C#CN1C(=O)CC(=O)NC1=O

| bond | radicals formed | bond dissociation enthalpy (kcal/mol) |
| --- | --- | --- |
| C-N | [C]#C + O=C1CC(=O)NC(=O)[N]1 | 127.7 |
| C-H | [C]#CN1C(=O)CC(=O)NC1=O + [H] | 130.9 |
| C-H | C#CN1C(=O)[CH]C(=O)NC1=O + [H] | 91.3 |
| N-H | C#CN1C(=O)CC(=O)[N]C1=O + [H] | 119.5 |

## C#CC12C(CNC1SCc1ccncn1)COCN2C(C)C

| bond | radicals formed | bond dissociation enthalpy (kcal/mol) |
| --- | --- | --- |
| C-C | [C]#C + CC(C)N1COCC2CNC(SCc3ccncn3)[C]21 | 114.5 |
| C-S | C#CC12[CH]NCC1COCN2C(C)C + [S]Cc1ccncn1 | 69.2 |
| C-S | C#CC12C(CNC1[S])COCN2C(C)C + [CH2]c1ccncn1 | 68.9 |
| C-C | C#CC12C(CNC1S[CH2])COCN2C(C)C + [c]1ccncn1 | 97.5 |
| C-N | C#CC12[N]COCC1CNC2SCc1ccncn1 + C[CH]C | 81.9 |
| C-C | C#CC12C(CNC1SCc1ccncn1)COCN2[CH]C + [CH3] | 84.6 |
| C-H | [C]#CC12C(CNC1SCc1ccncn1)COCN2C(C)C + [H] | 133.5 |
| C-H | C#CC12[C](CNC1SCc1ccncn1)COCN2C(C)C + [H] | 98.6 |
| C-H | C#CC12C([CH]NC1SCc1ccncn1)COCN2C(C)C + [H] | 96.3 |
| N-H | C#CC12C(C[N]C1SCc1ccncn1)COCN2C(C)C + [H] | 97.1 |
| C-H | C#CC12[C](SCc3ccncn3)NCC1COCN2C(C)C + [H] | 91.9 |
| C-H | C#CC12C(CNC1S[CH]c1ccncn1)COCN2C(C)C + [H] | 92.7 |
| C-H | C#CC12C(CNC1SCc1[c]cncn1)COCN2C(C)C + [H] | 117.0 |
| C-H | C#CC12C(CNC1SCc1c[c]ncn1)COCN2C(C)C + [H] | 109.7 |
| C-H | C#CC12C(CNC1SCc1ccn[c]n1)COCN2C(C)C + [H] | 111.2 |
| C-H | C#CC12C([CH]OCN1C(C)C)CNC2SCc1ccncn1 + [H] | 99.1 |
| C-H | C#CC12C(CNC1SCc1ccncn1)CO[CH]N2C(C)C + [H] | 96.1 |
| C-H | C#CC12C(CNC1SCc1ccncn1)COCN2[C](C)C + [H] | 96.9 |
| C-H | C#CC12C(CNC1SCc1ccncn1)COCN2C([CH2])C + [H] | 104.5 |